Computed conformers (gas phase, atoms numbered as in the SMILES, hydrogens last, ±0.4 kJ/mol)

**CC(=O)N/C=C\C=C/CF**

conformer: shape | relative energy (kJ/mol)
1: C1-C2-N4-C5 178°; C2-N4-C5-C6 179°; C5-C6-C7-C8 50°; C7-C8-C9-F10 -107° | 0.00
2: C1-C2-N4-C5 179°; C2-N4-C5-C6 -179°; C5-C6-C7-C8 -179°; C7-C8-C9-F10 134° | 5.59
3: C1-C2-N4-C5 177°; C2-N4-C5-C6 180°; C5-C6-C7-C8 -52°; C7-C8-C9-F10 -136° | 8.45
4: C1-C2-N4-C5 -178°; C2-N4-C5-C6 180°; C5-C6-C7-C8 180°; C7-C8-C9-F10 1° | 10.50
5: C1-C2-N4-C5 -1°; C2-N4-C5-C6 -180°; C5-C6-C7-C8 -180°; C7-C8-C9-F10 -130° | 11.04

**CC(=O)/C=N/OC(=O)Cc1ccc([N+](=O)[O-])cc1**

1: C1-C2-C4-N5 -1°; C4-N5-O6-C7 180°; N5-O6-C7-O8 -3°; O6-C7-C9-C10 -85°; C7-C9-C10-C11 -68° | 0.00
2: C1-C2-C4-N5 1°; C4-N5-O6-C7 -178°; N5-O6-C7-O8 -1°; O6-C7-C9-C10 -88°; C7-C9-C10-C11 -71° | 0.04
3: C1-C2-C4-N5 0°; C4-N5-O6-C7 178°; N5-O6-C7-O8 -2°; O6-C7-C9-C10 145°; C7-C9-C10-C11 -109° | 1.14
4: C1-C2-C4-N5 -3°; C4-N5-O6-C7 -176°; N5-O6-C7-O8 179°; O6-C7-C9-C10 74°; C7-C9-C10-C11 -132° | 1.40
5: C1-C2-C4-N5 0°; C4-N5-O6-C7 180°; N5-O6-C7-O8 0°; O6-C7-C9-C10 179°; C7-C9-C10-C11 90° | 1.51

**C=C[C@H](CCO)OC/C=C/C(C)C**

1: C1-C2-C3-C4 -118°; C2-C3-C4-C5 -179°; C3-C4-C5-O6 74°; C4-C5-O6-H22 -49°; C2-C3-O7-C8 -71°; hydrogen bond O6-H···O7 1.98 Å | 0.00
2: C1-C2-C3-C4 -120°; C2-C3-C4-C5 179°; C3-C4-C5-O6 72°; C4-C5-O6-H22 -40°; C2-C3-O7-C8 -70°; hydrogen bond O6-H···O7 1.96 Å | 0.62
3: C1-C2-C3-C4 -119°; C2-C3-C4-C5 -177°; C3-C4-C5-O6 76°; C4-C5-O6-H22 -47°; C2-C3-O7-C8 -68°; hydrogen bond O6-H···O7 1.97 Å | 0.86
4: C1-C2-C3-C4 -113°; C2-C3-C4-C5 -61°; C3-C4-C5-O6 -68°; C4-C5-O6-H22 43°; C2-C3-O7-C8 -66°; hydrogen bond O6-H···O7 1.95 Å | 5.61
5: C1-C2-C3-C4 -109°; C2-C3-C4-C5 -177°; C3-C4-C5-O6 76°; C4-C5-O6-H22 -44°; C2-C3-O7-C8 -95°; hydrogen bond O6-H···O7 1.97 Å | 5.90

**COC/C(O)=C\c1cccs1**

1: C1-O2-C3-C4 -75°; O2-C3-C4-O5 -35°; C3-C4-O5-H17 12°; C4-C6-C7-C8 36°; hydrogen bond O5-H···O2 2.05 Å | 0.00
2: C1-O2-C3-C4 -76°; O2-C3-C4-O5 -34°; C3-C4-O5-H17 12°; C4-C6-C7-C8 -160°; hydrogen bond O5-H···O2 2.03 Å | 1.13
3: C1-O2-C3-C4 176°; O2-C3-C4-O5 -16°; C3-C4-O5-H17 9°; C4-C6-C7-C8 -173°; hydrogen bond O5-H···O2 1.91 Å | 2.28
4: C1-O2-C3-C4 -176°; O2-C3-C4-O5 31°; C3-C4-O5-H17 -17°; C4-C6-C7-C8 -35°; hydrogen bond O5-H···O2 1.97 Å | 2.40
5: C1-O2-C3-C4 -74°; O2-C3-C4-O5 -42°; C3-C4-O5-H17 15°; C4-C6-C7-C8 -60°; hydrogen bond O5-H···O2 2.12 Å | 5.57

**C(#C[C@H]1CN[C@@H]2CC[C@H]2C1)c1cc[nH]c1**

1: C2 on C3 equatorial; C7 on C6 equatorial; C8 on C9 equatorial | 0.00
2: differs in other angles | 28.91

**C(#C[C@H]1CN[C@@H]2CC[C@@H]2C1)c1cc[nH]c1**

1: C2 on C3 equatorial; C7 on C6 axial; C8 on C9 axial | 0.00
2: C2 on C3 axial; C7 on C6 axial; C8 on C9 axial | 7.20
3: differs in other angles | 12.66
4: differs in other angles | 17.87
5: differs in other angles | 18.15